**Calculated vibrations (gas phase, harmonic)**

OCC/C=C/C=C/C=C\C1CCC1, C12H18O

Harmonic vibrations (cm^-1): 21, 33, 53, 56, 94, 120, 153, 174, 204, 225, 282, 301, 339, 351, 387, 440, 491, 506, 539, 603, 671, 761, 792, 795, 821, 872, 889, 912, 924, 938, 946, 958, 980, 995, 1004, 1023, 1038, 1071, 1092, 1105, 1122, 1165, 1186, 1204, 1209, 1220, 1238, 1254, 1257, 1264, 1270, 1282, 1290, 1320, 1327, 1334, 1356, 1369, 1380, 1429, 1456, 1480, 1482, 1492, 1516, 1520, 1634, 1685, 1694, 3005, 3035, 3056, 3058, 3069, 3079, 3091, 3106, 3117, 3120, 3129, 3129, 3135, 3136, 3144, 3154, 3165, 3801
Zero-point energy: 171.4 kcal/mol
Entropy at 298.15 K (vibrations below 60 cm^-1 counted as 60): 505.0 J/(mol K)
Rotational constants (GHz): 1.984, 0.199, 0.192

OCC/C=C/C=C\C=C/C1CCC1, C12H18O

Harmonic vibrations (cm^-1): 18, 35, 37, 64, 90, 104, 131, 166, 180, 212, 259, 264, 307, 355, 379, 417, 508, 527, 553, 633, 714, 748, 789, 790, 803, 814, 858, 911, 938, 947, 965, 970, 996, 999, 1011, 1025, 1035, 1038, 1081, 1105, 1112, 1148, 1194, 1205, 1225, 1234, 1240, 1254, 1257, 1262, 1271, 1282, 1292, 1306, 1316, 1335, 1343, 1354, 1412, 1455, 1482, 1482, 1492, 1493, 1516, 1532, 1620, 1682, 1696, 3003, 3038, 3046, 3055, 3058, 3069, 3082, 3097, 3116, 3120, 3129, 3130, 3135, 3150, 3163, 3178, 3186, 3857
Zero-point energy: 171.4 kcal/mol
Entropy at 298.15 K (vibrations below 60 cm^-1 counted as 60): 510.0 J/(mol K)
Rotational constants (GHz): 3.301, 0.174, 0.172

OCC/C=C/C=C/C=C\Cl, C8H11ClO

Harmonic vibrations (cm^-1): 27, 57, 85, 90, 116, 183, 211, 240, 253, 286, 352, 422, 470, 500, 533, 644, 727, 779, 828, 848, 893, 919, 934, 972, 1023, 1067, 1090, 1106, 1124, 1164, 1191, 1224, 1254, 1267, 1304, 1318, 1327, 1343, 1369, 1397, 1450, 1474, 1529, 1614, 1673, 1696, 3009, 3032, 3055, 3089, 3137, 3145, 3162, 3164, 3176, 3233, 3860
Zero-point energy: 107.8 kcal/mol
Entropy at 298.15 K (vibrations below 60 cm^-1 counted as 60): 451.3 J/(mol K)
Rotational constants (GHz): 4.269, 0.260, 0.251

OCC/C=C/C=C\C=C/Cl, C8H11ClO

Harmonic vibrations (cm^-1): 27, 41, 83, 90, 158, 162, 182, 252, 317, 343, 383, 441, 478, 521, 552, 702, 727, 771, 800, 847, 882, 924, 936, 978, 993, 1015, 1041, 1091, 1120, 1162, 1206, 1223, 1234, 1272, 1310, 1332, 1358, 1368, 1382, 1428, 1453, 1480, 1520, 1602, 1664, 1692, 3006, 3036, 3092, 3109, 3130, 3155, 3163, 3185, 3195, 3232, 3806
Zero-point energy: 108.1 kcal/mol
Entropy at 298.15 K (vibrations below 60 cm^-1 counted as 60): 446.1 J/(mol K)
Rotational constants (GHz): 3.562, 0.300, 0.290

OCC/C=C/C=C/C=C/c1ccccc1, C14H16O

Harmonic vibrations (cm^-1): 15, 30, 41, 50, 97, 128, 135, 179, 205, 237, 268, 300, 327, 362, 388, 408, 429, 461, 512, 531, 567, 628, 630, 699, 758, 806, 847, 852, 856, 878, 895, 924, 927, 946, 986, 987, 1003, 1005, 1016, 1026, 1050, 1092, 1100, 1117, 1162, 1172, 1178, 1200, 1203, 1217, 1238, 1249, 1297, 1321, 1325, 1330, 1334, 1352, 1362, 1380, 1391, 1429, 1479, 1484, 1520, 1532, 1622, 1641, 1650, 1674, 1695, 3005, 3036, 3092, 3107, 3131, 3138, 3140, 3141, 3147, 3159, 3174, 3183, 3192, 3200, 3210, 3804
Zero-point energy: 164.4 kcal/mol
Entropy at 298.15 K (vibrations below 60 cm^-1 counted as 60): 516.2 J/(mol K)
Rotational constants (GHz): 2.544, 0.134, 0.132

OCC/C=C/C=C/C=C\c1ccccc1, C14H16O

Harmonic vibrations (cm^-1): 22, 38, 42, 58, 87, 112, 138, 180, 211, 222, 255, 274, 298, 365, 370, 414, 450, 472, 510, 547, 567, 626, 697, 713, 746, 784, 793, 826, 833, 862, 894, 939, 958, 987, 992, 994, 1006, 1017, 1028, 1046, 1049, 1087, 1090, 1102, 1113, 1149, 1173, 1191, 1200, 1215, 1241, 1272, 1287, 1312, 1324, 1329, 1332, 1354, 1357, 1391, 1423, 1446, 1480, 1489, 1521, 1531, 1616, 1632, 1652, 1673, 1696, 3022, 3030, 3075, 3103, 3132, 3136, 3144, 3145, 3164, 3170, 3175, 3182, 3192, 3199, 3208, 3846
Zero-point energy: 164.4 kcal/mol
Entropy at 298.15 K (vibrations below 60 cm^-1 counted as 60): 520.6 J/(mol K)
Rotational constants (GHz): 1.352, 0.162, 0.151